Conformers (calculated, isolated molecules, atoms numbered as in the SMILES, hydrogens last, from a machine-learned potential, ±0.1 kcal/mol):

**N#Cc1ccc(CC#CCc2ccccc2)cc1**

conformer,shape,energy above the lowest (kcal/mol)
1,C5-C6-C7-C8 3°; C9-C10-C11-C12 66°,0.00
2,C5-C6-C7-C8 -1°; C9-C10-C11-C12 88°,0.04
3,C5-C6-C7-C8 -178°; C9-C10-C11-C12 74°,0.95
4,C5-C6-C7-C8 87°; C9-C10-C11-C12 -139°,1.19
5,C5-C6-C7-C8 -94°; C9-C10-C11-C12 86°,1.51

**N#Cc1ccc(CC#CN)cc1**

conformer,shape,energy above the lowest (kcal/mol)
1,C5-C6-C7-C8 -179°,0.00
2,C5-C6-C7-C8 89°,1.02
3,C5-C6-C7-C8 -86°,1.13
4,C5-C6-C7-C8 -87°,1.19

**N#Cc1ccc(CC#COc2ccccc2)cc1**

conformer,shape,energy above the lowest (kcal/mol)
1,C5-C6-C7-C8 70°; C9-O10-C11-C12 -2°,0.00
2,C5-C6-C7-C8 107°; C9-O10-C11-C12 -178°,0.07
3,C5-C6-C7-C8 -162°; C9-O10-C11-C12 3°,0.12
4,C5-C6-C7-C8 69°; C9-O10-C11-C12 -2°,0.28
5,C5-C6-C7-C8 102°; C9-O10-C11-C12 0°,0.79